Calculated tautomeric equilibria (gas phase, 298.15 K, ±0.7 kcal/mol)

tautomer A	tautomer B	ΔH (A to B) (kcal/mol)	ΔG (A to B) (kcal/mol)
CS(=O)(=O)c1cnc(-c2ccccc2)[nH]1	CS(=O)(=O)c1c[nH]c(-c2ccccc2)n1	-0.6	-0.6